Vibrations (calculated, isolated molecules, harmonic)

**Cc1cncc(C2CC2)c1, C9H11N**

Frequencies (harmonic, cm-1): 25, 61, 142, 160, 216, 324, 340, 396, 453, 534, 560, 575, 704, 728, 792, 831, 878, 891, 926, 938, 964, 966, 1016, 1044, 1053, 1067, 1076, 1090, 1133, 1168, 1198, 1206, 1235, 1259, 1290, 1351, 1412, 1422, 1466, 1476, 1477, 1497, 1514, 1520, 1621, 1650, 3041, 3109, 3129, 3144, 3148, 3156, 3157, 3160, 3173, 3231, 3245
Zero-point energy: 112.0 kcal/mol
Entropy at 298.15 K (vibrations below 60 cm^-1 counted as 60): 396.9 J/(mol K)
Rotational constants (GHz): 2.511, 0.954, 0.735

**Nc1c(Cl)cnnc1Sc1nnc2c(C(=O)O)cnc(N)c2n1, C11H7ClN8O2S**

Frequencies (harmonic, cm-1): 15, 20, 33, 58, 92, 97, 102, 135, 165, 205, 212, 229, 238, 287, 290, 295, 319, 352, 358, 371, 392, 421, 424, 433, 459, 492, 511, 521, 529, 552, 562, 590, 597, 603, 614, 619, 696, 748, 754, 758, 773, 782, 801, 815, 849, 886, 910, 944, 998, 1029, 1035, 1066, 1074, 1120, 1160, 1172, 1208, 1225, 1240, 1304, 1319, 1323, 1353, 1376, 1412, 1451, 1472, 1480, 1506, 1533, 1567, 1584, 1604, 1613, 1654, 1658, 1812, 3201, 3211, 3525, 3571, 3599, 3695, 3738
Zero-point energy: 122.6 kcal/mol
Entropy at 298.15 K (vibrations below 60 cm^-1 counted as 60): 597.6 J/(mol K)
Rotational constants (GHz): 0.458, 0.126, 0.112

**CC(C)COC(=N)CB(O)O, C6H14BNO3**

Frequencies (harmonic, cm-1): 35, 52, 63, 83, 116, 152, 222, 231, 253, 267, 316, 379, 381, 393, 435, 508, 573, 590, 617, 697, 713, 810, 826, 856, 886, 920, 929, 956, 984, 985, 1028, 1038, 1097, 1108, 1138, 1161, 1182, 1220, 1228, 1278, 1353, 1367, 1377, 1392, 1407, 1416, 1434, 1449, 1459, 1493, 1504, 1509, 1520, 1524, 1710, 3028, 3034, 3036, 3038, 3058, 3107, 3108, 3114, 3115, 3118, 3122, 3530, 3774, 3851
Zero-point energy: 133.9 kcal/mol
Entropy at 298.15 K (vibrations below 60 cm^-1 counted as 60): 468.0 J/(mol K)
Rotational constants (GHz): 1.660, 0.623, 0.513